# Geometry (computed, isolated molecules, Å, at the energy minimum)

## CO[C@@H]1CCC[C@H](N(C)C)C1, C9H19NO

30
C9H19NO
C -0.3089 1.3978 3.4780
O -0.4312 0.0818 2.9901
C -0.7804 0.0184 1.6179
C -1.2330 -1.4014 1.3383
C -1.5936 -1.5842 -0.1318
C -0.4304 -1.1951 -1.0392
C -0.0025 0.2491 -0.7619
N 1.0424 0.7875 -1.6356
C 2.2593 -0.0039 -1.6700
C 0.5630 1.0202 -2.9845
C 0.3793 0.4068 0.7074
H -0.1418 1.3257 4.5490
H 0.5311 1.9304 3.0263
H -1.2248 1.9697 3.2967
H -1.6215 0.7051 1.4362
H -2.0786 -1.6407 1.9832
H -0.4159 -2.0752 1.6093
H -1.8893 -2.6172 -0.3164
H -2.4607 -0.9618 -0.3730
H -0.7132 -1.3151 -2.0862
H 0.4115 -1.8671 -0.8509
H -0.8771 0.8867 -0.9371
H 3.0241 0.5522 -2.2106
H 2.1323 -0.9739 -2.1719
H 2.6261 -0.1834 -0.6623
H -0.3289 1.6445 -2.9547
H 0.3222 0.0960 -3.5305
H 1.3302 1.5478 -3.5502
H 0.6864 1.4391 0.8755
H 1.2239 -0.2398 0.9589

Rotational constants (GHz): 1.740, 0.664, 0.546

## CS[C@@H]1CC[C@@H](P(C)C)[C@H](SCCCO)O1, C11H23O2PS2

39
C11H23O2PS2
C -2.5058 -2.8774 -0.0246
S -0.9260 -3.4099 0.6639
C -0.2022 -1.8284 1.1058
C -0.9780 -1.0096 2.1156
C -0.2358 0.2927 2.4016
C 0.0795 1.0665 1.1153
P 1.1972 2.5187 1.4855
C 0.3521 3.2153 2.9659
C 0.5920 3.7714 0.2845
C 0.7554 0.1084 0.1334
S 1.0118 0.8976 -1.4586
C 1.8847 -0.4249 -2.3515
C 1.1529 -0.8342 -3.6234
C -0.1987 -1.4801 -3.3697
O -0.0885 -2.6989 -2.6574
O -0.0256 -1.0678 -0.0872
H -2.9211 -3.7481 -0.5255
H -2.3471 -2.0936 -0.7604
H -3.1929 -2.5472 0.7498
H 0.7806 -2.0921 1.5181
H -1.1084 -1.5883 3.0300
H -1.9661 -0.7910 1.7070
H 0.7013 0.0676 2.9230
H -0.8306 0.9112 3.0714
H -0.8554 1.4168 0.6638
H 0.7688 4.2077 3.1383
H 0.5485 2.6149 3.8514
H -0.7261 3.3127 2.8250
H -0.4960 3.8560 0.3014
H 1.0222 4.7341 0.5619
H 0.9202 3.5295 -0.7224
H 1.7292 -0.1951 0.5390
H 1.9747 -1.2743 -1.6757
H 2.8855 -0.0661 -2.5817
H 1.7819 -1.5432 -4.1660
H 1.0147 0.0394 -4.2658
H -0.8497 -0.7805 -2.8392
H -0.6670 -1.7186 -4.3241
H -0.0322 -2.4913 -1.7185

Rotational constants (GHz): 0.486, 0.287, 0.196

## CS[C@@H]1CC[C@H](P(C)C)[C@@H](SCCCO)O1, C11H23O2PS2

39
C11H23O2PS2
C -1.2575 3.1936 -2.1506
S -2.2282 1.7059 -1.8519
C -0.8777 0.4926 -1.9997
C -1.4216 -0.9127 -1.8009
C -1.7607 -1.1788 -0.3367
C -0.5636 -0.8440 0.5580
P -0.7843 -1.1113 2.3927
C -1.8696 -2.5980 2.3894
C -2.0481 0.1611 2.7961
C -0.1393 0.5943 0.2631
S 1.2066 1.2481 1.2554
C 2.4440 -0.0722 1.1972
C 3.0016 -0.4083 -0.1803
C 3.6316 0.7770 -0.8871
O 4.1994 0.4114 -2.1370
O 0.1969 0.7549 -1.1154
H -1.9371 4.0384 -2.0751
H -0.8199 3.1717 -3.1465
H -0.4726 3.2882 -1.4048
H -0.4443 0.6105 -2.9917
H -2.2918 -1.0663 -2.4396
H -0.6442 -1.6093 -2.1229
H -2.6238 -0.5775 -0.0409
H -2.0407 -2.2251 -0.2198
H 0.2669 -1.4989 0.2715
H -1.3547 -3.4313 1.9107
H -2.0558 -2.8773 3.4261
H -2.8270 -2.4369 1.8940
H -2.8778 0.1818 2.0884
H -1.5826 1.1442 2.8401
H -2.4438 -0.0651 3.7862
H -0.9771 1.2621 0.4937
H 3.2382 0.3052 1.8447
H 2.0301 -0.9545 1.6857
H 3.7595 -1.1880 -0.0464
H 2.2221 -0.8177 -0.8220
H 4.3840 1.2434 -0.2411
H 2.8736 1.5229 -1.1094
H 4.8891 -0.2341 -1.9732

Rotational constants (GHz): 0.388, 0.327, 0.224

## CO/C=C\C(C)=O, C5H8O2

15
C5H8O2
C -1.1278 0.2124 2.1703
O -0.6106 0.0555 0.8546
C 0.5790 0.6539 0.6540
C 1.2900 0.5777 -0.4808
C 0.9691 -0.1593 -1.7163
C -0.3188 -0.9322 -1.8186
O 1.7604 -0.1314 -2.6427
H -0.4819 -0.2790 2.8976
H -2.1052 -0.2567 2.1746
H -1.2295 1.2683 2.4212
H 0.9537 1.2336 1.4916
H 2.2255 1.1170 -0.5052
H -0.3789 -1.3768 -2.8068
H -0.3545 -1.7051 -1.0520
H -1.1706 -0.2777 -1.6413

Rotational constants (GHz): 6.842, 1.443, 1.210